Conformers (calculated, gas phase, atoms numbered as in the SMILES, hydrogens last, ±0.1 kcal/mol):

Oc1ccccc1[C@@H](O)[C@@H]1CC[C@@H](C(F)F)C1:

{"conformer": "1", "shape": "H18-O1-C2-C3 -164°; C6-C7-C8-O9 137°; C7-C8-O9-H24 -61°; C7-C8-C10-C11 179°; C12-C13-C14-F15 -59°; hydrogen bond O1-H···O9 1.89 Å", "relative_energy_kcal_per_mol": 0.00}
{"conformer": "2", "shape": "H18-O1-C2-C3 -165°; C6-C7-C8-O9 138°; C7-C8-O9-H24 -60°; C7-C8-C10-C11 178°; C12-C13-C14-F15 -58°; hydrogen bond O1-H···O9 1.89 Å", "relative_energy_kcal_per_mol": 0.14}
{"conformer": "3", "shape": "H18-O1-C2-C3 -169°; C6-C7-C8-O9 146°; C7-C8-O9-H24 -68°; C7-C8-C10-C11 65°; C12-C13-C14-F15 -59°; hydrogen bond O1-H···O9 1.84 Å", "relative_energy_kcal_per_mol": 0.75}
{"conformer": "4", "shape": "H18-O1-C2-C3 -161°; C6-C7-C8-O9 138°; C7-C8-O9-H24 175°; C7-C8-C10-C11 180°; C12-C13-C14-F15 -58°; hydrogen bond O1-H···O9 1.85 Å", "relative_energy_kcal_per_mol": 1.08}
{"conformer": "5", "shape": "H18-O1-C2-C3 -161°; C6-C7-C8-O9 137°; C7-C8-O9-H24 176°; C7-C8-C10-C11 -178°; C12-C13-C14-F15 -177°; hydrogen bond O1-H···O9 1.85 Å", "relative_energy_kcal_per_mol": 1.10}

Oc1ccccc1[C@@H](O)[C@@H]1CC[C@H](C(F)F)C1:

{"conformer": "1", "shape": "H18-O1-C2-C3 -165°; C6-C7-C8-O9 138°; C7-C8-O9-H24 -62°; C7-C8-C10-C11 178°; C12-C13-C14-F15 -179°; hydrogen bond O1-H···O9 1.89 Å", "relative_energy_kcal_per_mol": 0.00}
{"conformer": "2", "shape": "H18-O1-C2-C3 -162°; C6-C7-C8-O9 138°; C7-C8-O9-H24 176°; C7-C8-C10-C11 179°; C12-C13-C14-F15 64°; hydrogen bond O1-H···O9 1.85 Å", "relative_energy_kcal_per_mol": 0.37}
{"conformer": "3", "shape": "H18-O1-C2-C3 -169°; C6-C7-C8-O9 147°; C7-C8-O9-H24 -71°; C7-C8-C10-C11 -68°; C12-C13-C14-F15 -177°; hydrogen bond O1-H···O9 1.85 Å", "relative_energy_kcal_per_mol": 0.82}
{"conformer": "4", "shape": "H18-O1-C2-C3 -170°; C6-C7-C8-O9 146°; C7-C8-O9-H24 -66°; C7-C8-C10-C11 63°; C12-C13-C14-F15 -58°; hydrogen bond O1-H···O9 1.86 Å", "relative_energy_kcal_per_mol": 1.12}
{"conformer": "5", "shape": "H18-O1-C2-C3 -171°; C6-C7-C8-O9 153°; C7-C8-O9-H24 -75°; C7-C8-C10-C11 -63°; C12-C13-C14-F15 63°; hydrogen bond O1-H···O9 1.82 Å", "relative_energy_kcal_per_mol": 1.61}

Oc1ccccc1[C@@H](O)[C@H]1CC[C@@H](C(F)F)C1:

{"conformer": "1", "shape": "H18-O1-C2-C3 -164°; C6-C7-C8-O9 138°; C7-C8-O9-H24 -62°; C7-C8-C10-C11 64°; C12-C13-C14-F15 -61°; hydrogen bond O1-H···O9 1.88 Å", "relative_energy_kcal_per_mol": 0.00}
{"conformer": "2", "shape": "H18-O1-C2-C3 -161°; C6-C7-C8-O9 138°; C7-C8-O9-H24 176°; C7-C8-C10-C11 64°; C12-C13-C14-F15 59°; hydrogen bond O1-H···O9 1.84 Å", "relative_energy_kcal_per_mol": 0.33}
{"conformer": "3", "shape": "H18-O1-C2-C3 -169°; C6-C7-C8-O9 145°; C7-C8-O9-H24 -66°; C7-C8-C10-C11 -55°; C12-C13-C14-F15 -66°; hydrogen bond O1-H···O9 1.85 Å", "relative_energy_kcal_per_mol": 0.40}
{"conformer": "4", "shape": "H18-O1-C2-C3 -161°; C6-C7-C8-O9 138°; C7-C8-O9-H24 177°; C7-C8-C10-C11 63°; C12-C13-C14-F15 54°; hydrogen bond O1-H···O9 1.85 Å", "relative_energy_kcal_per_mol": 0.78}
{"conformer": "5", "shape": "H18-O1-C2-C3 -169°; C6-C7-C8-O9 148°; C7-C8-O9-H24 -71°; C7-C8-C10-C11 173°; C12-C13-C14-F15 -61°; hydrogen bond O1-H···O9 1.84 Å", "relative_energy_kcal_per_mol": 1.09}

Oc1ccccc1[C@@H](O)[C@H]1CC[C@H](C(F)F)C1:

{"conformer": "1", "shape": "H18-O1-C2-C3 -169°; C6-C7-C8-O9 145°; C7-C8-O9-H24 -66°; C7-C8-C10-C11 -56°; C12-C13-C14-F15 -65°; hydrogen bond O1-H···O9 1.85 Å", "relative_energy_kcal_per_mol": 0.00}
{"conformer": "2", "shape": "H18-O1-C2-C3 -165°; C6-C7-C8-O9 138°; C7-C8-O9-H24 -61°; C7-C8-C10-C11 62°; C12-C13-C14-F15 -177°; hydrogen bond O1-H···O9 1.88 Å", "relative_energy_kcal_per_mol": 0.17}
{"conformer": "3", "shape": "H18-O1-C2-C3 -161°; C6-C7-C8-O9 138°; C7-C8-O9-H24 177°; C7-C8-C10-C11 62°; C12-C13-C14-F15 61°; hydrogen bond O1-H···O9 1.85 Å", "relative_energy_kcal_per_mol": 0.40}
{"conformer": "4", "shape": "H18-O1-C2-C3 -171°; C6-C7-C8-O9 147°; C7-C8-O9-H24 -67°; C7-C8-C10-C11 -56°; C12-C13-C14-F15 -178°; hydrogen bond O1-H···O9 1.83 Å", "relative_energy_kcal_per_mol": 1.09}
{"conformer": "5", "shape": "H18-O1-C2-C3 -171°; C6-C7-C8-O9 150°; C7-C8-O9-H24 -70°; C7-C8-C10-C11 178°; C12-C13-C14-F15 -178°; hydrogen bond O1-H···O9 1.83 Å", "relative_energy_kcal_per_mol": 1.59}

Oc1ccccc1CO[C@@H](O)[C@@H]1CCCC[C@@H]2CCCCCC[C@@H]21:

{"conformer": "1", "shape": "H25-O1-C2-C3 -158°; C6-C7-C8-O9 86°; C7-C8-O9-C10 56°; C8-O9-C10-O11 60°; O9-C10-O11-H33 174°; hydrogen bond O1-H···O11 1.87 Å", "relative_energy_kcal_per_mol": 0.00}
{"conformer": "2", "shape": "H25-O1-C2-C3 -153°; C6-C7-C8-O9 85°; C7-C8-O9-C10 56°; C8-O9-C10-O11 58°; O9-C10-O11-H33 62°; hydrogen bond O1-H···O11 1.86 Å", "relative_energy_kcal_per_mol": 1.85}
{"conformer": "3", "shape": "H25-O1-C2-C3 1°; C6-C7-C8-O9 -105°; C7-C8-O9-C10 78°; C8-O9-C10-O11 71°; O9-C10-O11-H33 58°", "relative_energy_kcal_per_mol": 2.57}
{"conformer": "4", "shape": "H25-O1-C2-C3 -159°; C6-C7-C8-O9 130°; C7-C8-O9-C10 -72°; C8-O9-C10-O11 86°; O9-C10-O11-H33 -67°; hydrogen bond O1-H···O9 1.96 Å", "relative_energy_kcal_per_mol": 3.07}
{"conformer": "5", "shape": "H25-O1-C2-C3 177°; C6-C7-C8-O9 4°; C7-C8-O9-C10 180°; C8-O9-C10-O11 67°; O9-C10-O11-H33 66°", "relative_energy_kcal_per_mol": 5.91}

Oc1ccccc1CO[C@@H](O)[C@@H]1CCCC[C@@H]2CCCCCC[C@H]21:

{"conformer": "1", "shape": "H25-O1-C2-C3 -156°; C6-C7-C8-O9 86°; C7-C8-O9-C10 57°; C8-O9-C10-O11 60°; O9-C10-O11-H33 62°; hydrogen bond O1-H···O11 1.85 Å", "relative_energy_kcal_per_mol": 0.00}
{"conformer": "2", "shape": "H25-O1-C2-C3 -158°; C6-C7-C8-O9 133°; C7-C8-O9-C10 -73°; C8-O9-C10-O11 84°; O9-C10-O11-H33 -64°; hydrogen bond O1-H···O9 1.93 Å", "relative_energy_kcal_per_mol": 1.17}
{"conformer": "3", "shape": "H25-O1-C2-C3 162°; C6-C7-C8-O9 -134°; C7-C8-O9-C10 -177°; C8-O9-C10-O11 67°; O9-C10-O11-H33 75°; hydrogen bond O1-H···O9 1.88 Å", "relative_energy_kcal_per_mol": 2.36}
{"conformer": "4", "shape": "H25-O1-C2-C3 161°; C6-C7-C8-O9 -137°; C7-C8-O9-C10 172°; C8-O9-C10-O11 65°; O9-C10-O11-H33 69°; hydrogen bond O1-H···O9 1.84 Å", "relative_energy_kcal_per_mol": 2.56}
{"conformer": "5", "shape": "H25-O1-C2-C3 2°; C6-C7-C8-O9 79°; C7-C8-O9-C10 85°; C8-O9-C10-O11 80°; O9-C10-O11-H33 58°", "relative_energy_kcal_per_mol": 3.03}